## Computed conformers of CS(=O)(=O)c1cc2[nH]nnc2nc1/C=C/c1nc[nH]n1 (gas phase, atoms numbered as in the SMILES, hydrogens last, from a machine-learned potential, ±0.004 eV)

| conformer | shape | ΔE (eV) |
| --- | --- | --- |
| 1 | C1-S2-C5-C6 -114°; N12-C13-C14-C15 16°; C14-C15-C16-N17 -4° | 0.000 |
| 2 | C1-S2-C5-C6 -114°; N12-C13-C14-C15 17°; C14-C15-C16-N17 176° | 0.050 |